Enthalpies of homolysis (computed, isolated molecules, 298.15 K, some bonds left out, ±0.6 kcal/mol)

CC(=O)ON=COc1ccccc1

bond	radicals formed	enthalpy of homolysis (kcal/mol)
C-H	CC(=O)ON=COc1cc[c]cc1 + [H]	113.7
C-H	CC(=O)ON=COc1[c]cccc1 + [H]	113.5
C-H	CC(=O)ON=COc1c[c]ccc1 + [H]	113.1
C-H	CC(=O)ON=[C]Oc1ccccc1 + [H]	107.7
C-H	[CH2]C(=O)ON=COc1ccccc1 + [H]	99.1
C-C	[CH3] + O=[C]ON=COc1ccccc1	92.6
C-O	CC(=O)ON=C[O] + [c]1ccccc1	79.4
C-O	C[C]=O + [O]N=COc1ccccc1	76.9
C-O	[CH]=NOC(C)=O + [O]c1ccccc1	75.7
N-O	CC([O])=O + [N]=COc1ccccc1	51.9

CC(=O)ON=CP(C)C

bond	radicals formed	enthalpy of homolysis (kcal/mol)
C-H	CC(=O)ON=[C]P(C)C + [H]	98.8
C-H	[CH2]C(=O)ON=CP(C)C + [H]	98.5
C-H	[CH2]P(C)C=NOC(C)=O + [H]	98.1
C-C	[CH3] + CP(C)C=NO[C]=O	91.2
C-P	[CH]=NOC(C)=O + C[P]C	79.2
C-P	C[P]C=NOC(C)=O + [CH3]	72.0
C-O	C[C]=O + CP(C)C=N[O]	70.4
N-O	CC([O])=O + CP(C)C=[N]	47.3

CC(=O)ON=CS

bond	radicals formed	enthalpy of homolysis (kcal/mol)
C-H	CC(=O)ON=[C]S + [H]	104.9
C-H	[CH2]C(=O)ON=CS + [H]	98.7
C-C	[CH3] + O=[C]ON=CS	93.2
S-H	CC(=O)ON=C[S] + [H]	87.4
C-S	[CH]=NOC(C)=O + [SH]	84.2
C-O	C[C]=O + [O]N=CS	75.2
N-O	CC([O])=O + [N]=CS	51.5

CC(=O)ON=C[Si](C)(C)C

bond	radicals formed	enthalpy of homolysis (kcal/mol)
C-H	[CH2][Si](C)(C)C=NOC(C)=O + [H]	101.5
C-H	[CH2]C(=O)ON=C[Si](C)(C)C + [H]	98.7
C-Si	[CH]=NOC(C)=O + C[Si](C)C	97.1
C-Si	CC(=O)ON=C[Si](C)C + [CH3]	91.8
C-C	[CH3] + C[Si](C)(C)C=NO[C]=O	90.8
C-O	C[C]=O + C[Si](C)(C)C=N[O]	69.9
N-O	CC([O])=O + C[Si](C)(C)C=[N]	47.0

CC(=O)ON=Cc1ccc(C#N)cc1

bond	radicals formed	enthalpy of homolysis (kcal/mol)
C-C	CC(=O)ON=Cc1cc[c]cc1 + [C]#N	133.2
C-H	CC(=O)ON=Cc1c[c]c(C#N)cc1 + [H]	114.7
C-H	CC(=O)ON=Cc1[c]cc(C#N)cc1 + [H]	113.8
C-C	[CH]=NOC(C)=O + N#Cc1cc[c]cc1	112.0
C-H	CC(=O)ON=[C]c1ccc(C#N)cc1 + [H]	105.2
C-H	[CH2]C(=O)ON=Cc1ccc(C#N)cc1 + [H]	98.5
C-C	[CH3] + N#Cc1ccc(C=NO[C]=O)cc1	93.0
C-O	C[C]=O + N#Cc1ccc(C=N[O])cc1	71.8
N-O	CC([O])=O + [N]=Cc1ccc(C#N)cc1	51.9

CC(=O)ON=Cc1ccc(C(F)(F)F)cc1

bond	radicals formed	enthalpy of homolysis (kcal/mol)
C-F	CC(=O)ON=Cc1ccc([C](F)F)cc1 + [F]	116.9
C-H	CC(=O)ON=Cc1c[c]c(C(F)(F)F)cc1 + [H]	114.3
C-H	CC(=O)ON=Cc1[c]cc(C(F)(F)F)cc1 + [H]	113.8
C-C	[CH]=NOC(C)=O + FC(F)(F)c1cc[c]cc1	112.1
C-C	CC(=O)ON=Cc1cc[c]cc1 + F[C](F)F	110.1
C-H	CC(=O)ON=[C]c1ccc(C(F)(F)F)cc1 + [H]	105.1
C-H	[CH2]C(=O)ON=Cc1ccc(C(F)(F)F)cc1 + [H]	98.6
C-C	[CH3] + O=[C]ON=Cc1ccc(C(F)(F)F)cc1	92.9
C-O	C[C]=O + [O]N=Cc1ccc(C(F)(F)F)cc1	71.8
N-O	CC([O])=O + [N]=Cc1ccc(C(F)(F)F)cc1	51.8

CC(=O)ON=Cc1ccc(C)cc1

bond	radicals formed	enthalpy of homolysis (kcal/mol)
C-H	CC(=O)ON=Cc1[c]cc(C)cc1 + [H]	113.0
C-C	[CH]=NOC(C)=O + Cc1cc[c]cc1	113.0
C-H	CC(=O)ON=Cc1c[c]c(C)cc1 + [H]	112.8
C-C	CC(=O)ON=Cc1cc[c]cc1 + [CH3]	103.8
C-H	[CH2]C(=O)ON=Cc1ccc(C)cc1 + [H]	98.5
C-C	[CH3] + Cc1ccc(C=NO[C]=O)cc1	92.2
C-H	[CH2]c1ccc(C=NOC(C)=O)cc1 + [H]	88.3
C-O	C[C]=O + Cc1ccc(C=N[O])cc1	71.9
N-O	CC([O])=O + Cc1ccc(C=[N])cc1	51.5

CC(=O)ON=Cc1ccc(F)cc1

bond	radicals formed	enthalpy of homolysis (kcal/mol)
C-F	CC(=O)ON=Cc1cc[c]cc1 + [F]	126.7
C-H	CC(=O)ON=Cc1c[c]c(F)cc1 + [H]	115.4
C-H	CC(=O)ON=Cc1[c]cc(F)cc1 + [H]	113.5
C-C	[CH]=NOC(C)=O + Fc1cc[c]cc1	113.1
C-H	CC(=O)ON=[C]c1ccc(F)cc1 + [H]	104.6
C-H	[CH2]C(=O)ON=Cc1ccc(F)cc1 + [H]	98.5
C-C	[CH3] + O=[C]ON=Cc1ccc(F)cc1	92.5
C-O	C[C]=O + [O]N=Cc1ccc(F)cc1	72.1
N-O	CC([O])=O + [N]=Cc1ccc(F)cc1	51.6